# Computed tautomeric equilibria (isolated molecules, 298.15 K, ±0.02 eV)

tautomer A: tautomer B | ΔH (A to B) (eV) | ΔG (A to B) (eV)
CC(C)N1CCC(C(N)=O)C1: CC(C)N1CCC(C(=N)O)C1 | 0.479 | 0.507
CC(C)N1CCC(C(N)=O)C1: CC(C)N1CCC(=C(N)O)C1 | 1.083 | 1.062